Electron affinities of radicals (computed, isolated molecules, 298.15 K, machine-learned potential, ±0.02 eV)

{"radical": "[NH]Cc1ccncc1Cc1ccccc1", "anion": "[NH-]Cc1ccncc1Cc1ccccc1", "electron_affinity_ev": 1.459}
{"radical": "COCC[N]C(=O)C(N)CC(C)=O", "anion": "COCC[N-]C(=O)C(N)CC(C)=O", "electron_affinity_ev": 3.153}
{"radical": "COCCNC(=O)[C](N)CC(C)=O", "anion": "COCCNC(=O)[C-](N)CC(C)=O", "electron_affinity_ev": 1.448}
{"radical": "COCCNC(=O)C([NH])CC(C)=O", "anion": "COCCNC(=O)C([NH-])CC(C)=O", "electron_affinity_ev": 1.878}
{"radical": "COCCNC(=O)C(N)[CH]C(C)=O", "anion": "COCCNC(=O)C(N)[CH-]C(C)=O", "electron_affinity_ev": 2.538}
{"radical": "[CH2]C(=O)CC(N)C(=O)NCCOC", "anion": "[CH2-]C(=O)CC(N)C(=O)NCCOC", "electron_affinity_ev": 2.489}
{"radical": "O=C([CH]F)NCS", "anion": "O=C([CH-]F)NCS", "electron_affinity_ev": 1.774}
{"radical": "O=C(CF)[N]CS", "anion": "O=C(CF)[N-]CS", "electron_affinity_ev": 3.333}
{"radical": "O=C(CF)NC[S]", "anion": "O=C(CF)NC[S-]", "electron_affinity_ev": 2.608}
{"radical": "[CH2]C(=O)NC(C)C=O", "anion": "[CH2-]C(=O)NC(C)C=O", "electron_affinity_ev": 1.828}
{"radical": "CC(=O)[N]C(C)C=O", "anion": "CC(=O)[N-]C(C)C=O", "electron_affinity_ev": 3.104}
{"radical": "C[C](C=O)NC(C)=O", "anion": "CC(=O)N[C-](C)C=O", "electron_affinity_ev": 1.688}